Calculated conformers (gas phase, atoms numbered as in the SMILES, hydrogens last, from a machine-learned potential, ±0.1 kcal/mol)

C#CO/N=C(\C#N)c1nscc1Br

{"conformer": "1", "shape": "C2-O3-N4-C5 180°; N4-C5-C8-N9 -180°", "energy_above_the_lowest_kcal_per_mol": 0.00}
{"conformer": "2", "shape": "C2-O3-N4-C5 180°; N4-C5-C8-N9 -49°", "energy_above_the_lowest_kcal_per_mol": 1.59}

C[P@](CC(C)(C)C)c1cc(/N=C/c2cnns2)c[nH]1

{"conformer": "1", "shape": "C1-P2-C3-C4 175°; P2-C3-C4-C5 -178°; C1-P2-C8-C9 -127°; C9-C10-N11-C12 2°; N11-C12-C13-C14 -180°", "energy_above_the_lowest_kcal_per_mol": 0.00}
{"conformer": "2", "shape": "C1-P2-C3-C4 99°; P2-C3-C4-C5 65°; C1-P2-C8-C9 -128°; C9-C10-N11-C12 1°; N11-C12-C13-C14 -180°", "energy_above_the_lowest_kcal_per_mol": 0.53}
{"conformer": "3", "shape": "C1-P2-C3-C4 171°; P2-C3-C4-C5 176°; C1-P2-C8-C9 49°; C9-C10-N11-C12 152°; N11-C12-C13-C14 179°", "energy_above_the_lowest_kcal_per_mol": 0.88}
{"conformer": "4", "shape": "C1-P2-C3-C4 173°; P2-C3-C4-C5 -180°; C1-P2-C8-C9 -123°; C9-C10-N11-C12 1°; N11-C12-C13-C14 0°", "energy_above_the_lowest_kcal_per_mol": 1.48}
{"conformer": "5", "shape": "C1-P2-C3-C4 173°; P2-C3-C4-C5 -61°; C1-P2-C8-C9 -122°; C9-C10-N11-C12 -152°; N11-C12-C13-C14 -179°", "energy_above_the_lowest_kcal_per_mol": 1.98}

NCC[C@H](Cc1ccccc1)N=O

{"conformer": "1", "shape": "H14-N1-C2-C3 164°; N1-C2-C3-C4 56°; C2-C3-C4-C5 180°; C3-C4-C5-C6 175°; C4-C5-C6-C7 -81°", "energy_above_the_lowest_kcal_per_mol": 0.00}
{"conformer": "2", "shape": "H14-N1-C2-C3 -78°; N1-C2-C3-C4 57°; C2-C3-C4-C5 179°; C3-C4-C5-C6 66°; C4-C5-C6-C7 73°", "energy_above_the_lowest_kcal_per_mol": 0.28}
{"conformer": "3", "shape": "H14-N1-C2-C3 67°; N1-C2-C3-C4 -180°; C2-C3-C4-C5 -175°; C3-C4-C5-C6 67°; C4-C5-C6-C7 77°", "energy_above_the_lowest_kcal_per_mol": 0.57}
{"conformer": "4", "shape": "H14-N1-C2-C3 -179°; N1-C2-C3-C4 -51°; C2-C3-C4-C5 -58°; C3-C4-C5-C6 178°; C4-C5-C6-C7 -82°", "energy_above_the_lowest_kcal_per_mol": 0.60}
{"conformer": "5", "shape": "H14-N1-C2-C3 66°; N1-C2-C3-C4 177°; C2-C3-C4-C5 -178°; C3-C4-C5-C6 174°; C4-C5-C6-C7 -85°", "energy_above_the_lowest_kcal_per_mol": 0.75}